Reaction thermochemistry (calculated, gas phase, 298.15 K, ±0.7 kcal/mol)

{"reaction": "N#CCC1CCN=N1 + ClCl (chlorine) ⇌ N#CC(Cl)C1CCN=N1 + Cl (hydrogen chloride)", "type": "chlorination of a saturated carbon", "delta_h_kcal_per_mol": -23.4, "gibbs_energy_of_reaction_kcal_per_mol": -22.6}
{"reaction": "N#CCC1CCN=N1 + C (methane) ⇌ CC#N (acetonitrile) + CC1CCN=N1", "type": "exchange of groups with methane", "delta_h_kcal_per_mol": 0.8, "gibbs_energy_of_reaction_kcal_per_mol": -0.3}
{"reaction": "CP(C)(=O)c1ccc(C(=O)O)cc1 + C (methane) ⇌ Cc1ccc(P(C)(C)=O)cc1 + O=CO (formic acid)", "type": "exchange of groups with methane", "delta_h_kcal_per_mol": 9.1, "gibbs_energy_of_reaction_kcal_per_mol": 6.3}
{"reaction": "CP(C)(=O)c1ccc(C(=O)O)cc1 + ClCl (chlorine) ⇌ CP(C)(=O)c1ccc(C(=O)O)c(Cl)c1 + Cl (hydrogen chloride)", "type": "chlorination of the aromatic ring", "delta_h_kcal_per_mol": -23.6, "gibbs_energy_of_reaction_kcal_per_mol": -23.0}